Geometry, computed (isolated molecules, Å, at the energy minimum)

21
C7H8ClNO3Si
C 0.14 0.70 -0.58
H -1.83 1.19 0.12
H -0.17 2.81 -0.33
C 0.54 -1.63 -1.06
H -2.65 -1.17 -0.00
H 2.32 2.42 2.98
O -0.46 -4.14 -1.13
O 1.57 2.24 0.63
N -1.25 -3.29 -0.77
C -0.77 -1.90 -0.70
H 1.01 0.45 2.39
H 1.18 -2.44 -1.39
Si 1.22 1.88 2.17
H 1.21 2.39 -1.36
C -1.17 0.40 -0.22
C 0.66 2.11 -0.46
O -2.41 -3.50 -0.45
C -1.64 -0.91 -0.28
C 0.99 -0.32 -1.00
Cl -0.52 2.81 2.72
H 2.01 -0.09 -1.27

Structure: O=[N+]([O-])c1ccc(CO[SiH2]Cl)cc1

21
C7H9NO3Si
H 1.29 0.30 -3.19
C -1.61 0.53 0.45
H -2.61 -0.02 4.09
H -1.81 1.59 0.29
C -0.28 0.18 -0.17
O -1.61 0.24 1.83
Si -2.98 0.37 2.73
O 3.52 -0.54 -3.19
H -3.49 1.75 2.70
N 3.41 -0.77 -2.00
H -4.02 -0.53 2.19
C 1.96 -0.70 -0.01
H 0.59 -0.56 1.64
C -0.09 0.42 -1.53
C 0.74 -0.38 0.58
H 2.77 -1.13 0.55
O 4.28 -1.26 -1.29
H -2.40 -0.04 -0.06
C 2.12 -0.44 -1.36
H -0.88 0.86 -2.12
C 1.12 0.11 -2.14

Structure: O=[N+]([O-])c1ccc(CO[SiH3])cc1

24
C8H8F3NO3Si
F 1.31 -3.96 -1.81
C 0.87 -3.23 -0.79
C 0.03 2.29 1.18
Si 0.84 -0.09 -2.12
O 1.92 -1.22 -1.59
C -1.94 0.92 0.79
H 1.66 0.89 -2.85
H -2.94 0.64 1.09
H 2.75 -2.46 -0.22
H 1.64 2.01 -0.18
C -0.01 0.72 -0.67
H -0.18 -0.68 -2.99
C -1.25 1.89 1.51
H 0.52 3.05 1.77
C 0.64 1.70 0.09
H 1.36 -1.54 0.38
N -1.92 2.51 2.67
F 0.76 -4.02 0.28
O -3.05 2.14 2.93
C 1.78 -2.06 -0.49
H -1.83 -0.41 -0.87
O -1.29 3.35 3.29
C -1.31 0.34 -0.30
F -0.37 -2.80 -1.11

Structure: O=[N+]([O-])c1ccc([SiH2]OCC(F)(F)F)cc1

24
C8H10ClNO3Si
Cl 2.64 -0.25 -2.47
C -0.44 0.92 -0.56
H 2.58 -2.58 -2.73
O -1.35 3.65 3.14
N -0.86 3.57 2.02
O -0.33 4.50 1.43
H 0.06 3.02 -0.40
H 3.65 -2.08 -1.39
C -1.02 -0.19 0.07
H 1.61 -1.44 -0.08
H -1.89 1.34 3.00
H -1.41 -2.85 0.23
H -1.97 -0.88 1.88
H -0.02 0.82 -1.55
H 1.72 -3.18 -0.44
Si -1.09 -1.84 -0.80
C 1.57 -2.19 -0.88
C -1.50 1.20 2.01
H -2.10 -1.85 -1.86
C 2.68 -1.93 -1.86
C -1.53 -0.03 1.36
C -0.92 2.27 1.35
O 0.33 -2.15 -1.55
C -0.39 2.16 0.07

Structure: O=[N+]([O-])c1ccc([SiH2]OCCCl)cc1

24
C7H11NO3Si2
H 0.83 2.47 -2.17
C -0.96 -0.73 -1.80
H -2.48 0.07 1.66
H 4.11 2.23 1.99
H 1.95 1.55 2.82
N -3.81 -1.81 0.34
O 2.14 1.48 -0.31
C -2.10 -1.41 -1.37
C -0.91 0.53 0.25
C -0.35 0.25 -1.01
O -4.27 -2.67 -0.39
C -2.04 -0.14 0.70
H 2.02 -0.41 0.56
H -0.54 -0.98 -2.77
H -0.45 1.28 0.89
C 2.72 0.42 0.45
H 1.83 0.31 -2.59
H -2.57 -2.16 -1.97
Si 3.18 1.10 2.14
H 3.60 0.03 -0.07
O -4.26 -1.51 1.44
H 3.82 0.03 2.94
Si 1.17 1.16 -1.59
C -2.61 -1.09 -0.13

Structure: O=[N+]([O-])c1ccc([SiH2]OC[SiH3])cc1

18
C3H9BO4Si
O -0.19 3.77 0.62
O -0.97 0.29 -0.41
H -0.59 4.59 0.33
H -1.72 -1.96 -1.10
H 1.08 -3.30 1.11
C 0.98 -1.85 -0.57
C 1.64 -2.84 0.30
H 1.39 -1.75 -1.56
H 0.85 1.15 0.15
H -2.02 1.98 -1.20
C -0.22 1.25 0.37
O -1.76 2.84 -0.88
B -0.75 2.69 0.02
H -0.33 1.03 1.44
H -1.01 -1.69 1.22
H 2.45 -3.42 -0.11
O 1.92 -1.46 0.47
Si -0.77 -1.32 -0.19

Structure: OB(O)CO[SiH2][C@@H]1CO1